Proton affinities (computed, isolated molecules, 298.15 K, ±0.6 kcal/mol)

CC(=O)c1cccc(C=CC[N+](=O)[O-])c1:

| ion formed | atom | proton affinity (kcal/mol) |
| --- | --- | --- |
| CC(=[OH+])c1cccc(C=CC[N+](=O)[O-])c1 | O | 209.0 |

CC(=O)c1cccc(C=CCc2ccccc2)c1:

| ion formed | atom | proton affinity (kcal/mol) |
| --- | --- | --- |
| CC(=[OH+])c1cccc(C=CCc2ccccc2)c1 | O | 210.1 |